Computed heats of reaction (gas phase, 298.15 K, ±3 kJ/mol):

reaction,reaction enthalpy (kJ/mol),ΔG (kJ/mol)
C=CC1CCCC1c1cccs1 -> C=CC1CCC=C1c1cccs1 + [H][H],96.2,61.6
C=CC1CCC=C1c1sccc1[N+](=O)[O-] + O -> C=CC1CCC=C1c1cccs1 + O[N+](=O)[O-],116.5,107.8
C=CC(Cl)C1=CCCC1 + Cl -> C=CCC1=CCCC1 + ClCl,124.5,121.6
C=CC + CC1=CCCC1 -> C=CCC1=CCCC1 + C,-8.4,-1.1
C=CCC1C(Cl)CCC1C=O -> C=CCC1=CCCC1C=O + Cl,53.7,6.2
CCCC1=CCCC1C=O -> C=CCC1=CCCC1C=O + [H][H],126.2,89.7
C=CCC1CCCC1(Br)NC(C)=O -> C=CCC1CCC=C1NC(C)=O + Br,57.7,12.7
C=CCC1CCCC1(O)NC(C)=O -> C=CCC1CCC=C1NC(C)=O + O,58.5,9.7
CC=CC1C=CCC1 -> CC#CC1C=CCC1 + [H][H],164.3,123.8
CC#CC1CCC(Br)C1Br -> CC#CC1C=CCC1 + BrBr,121.0,73.1
C#CC1CCC=C1C1CC1 + CC -> CC#CC1CCC=C1C1CC1 + C,-28.0,-28.9
CC#CC1CCC(O)C1C1CC1 -> CC#CC1CCC=C1C1CC1 + O,33.1,-14.5